# Bond lengths and angles (calculated, gas phase, atoms numbered as in the SMILES, hydrogens last)

## CC(=O)O[C@@H](CCCl)c1ccc(C(F)(F)F)cc1

{"bond": "C1-C2", "length_angstrom": 1.498}
{"bond": "C2=O3", "length_angstrom": 1.202}
{"bond": "C2-O4", "length_angstrom": 1.353}
{"bond": "O4-C5", "length_angstrom": 1.441}
{"bond": "C5-C6", "length_angstrom": 1.520}
{"bond": "C6-C7", "length_angstrom": 1.513}
{"bond": "C7-Cl8", "length_angstrom": 1.790}
{"bond": "C5-C9", "length_angstrom": 1.506}
{"bond": "C9:C10", "length_angstrom": 1.391}
{"bond": "C10:C11", "length_angstrom": 1.389}
{"bond": "C11:C12", "length_angstrom": 1.390}
{"bond": "C12-C13", "length_angstrom": 1.499}
{"bond": "C13-F14", "length_angstrom": 1.336}
{"bond": "C13-F15", "length_angstrom": 1.342}
{"bond": "C13-F16", "length_angstrom": 1.337}
{"bond": "C12:C17", "length_angstrom": 1.391}
{"bond": "C17:C18", "length_angstrom": 1.388}
{"bond": "C18:C9", "length_angstrom": 1.395}

{"angle": "C1-C2-O3", "value_degrees": 125.8}
{"angle": "C1-C2-O4", "value_degrees": 110.8}
{"angle": "O3-C2-O4", "value_degrees": 123.4}
{"angle": "C2-O4-C5", "value_degrees": 115.1}
{"angle": "O4-C5-C6", "value_degrees": 105.2}
{"angle": "O4-C5-C9", "value_degrees": 110.6}
{"angle": "C6-C5-C9", "value_degrees": 112.9}
{"angle": "C5-C6-C7", "value_degrees": 113.3}
{"angle": "C6-C7-Cl8", "value_degrees": 111.6}
{"angle": "C5-C9-C10", "value_degrees": 120.1}
{"angle": "C5-C9-C18", "value_degrees": 120.4}
{"angle": "C10-C9-C18", "value_degrees": 119.5}
{"angle": "C9-C10-C11", "value_degrees": 120.5}
{"angle": "C10-C11-C12", "value_degrees": 119.6}

## CC(=O)O[C@@H](CCF)C(C)=O

{"bond": "C1-C2", "length_angstrom": 1.496}
{"bond": "C2=O3", "length_angstrom": 1.204}
{"bond": "C2-O4", "length_angstrom": 1.350}
{"bond": "O4-C5", "length_angstrom": 1.427}
{"bond": "C5-C6", "length_angstrom": 1.519}
{"bond": "C6-C7", "length_angstrom": 1.509}
{"bond": "C7-F8", "length_angstrom": 1.391}
{"bond": "C5-C9", "length_angstrom": 1.528}
{"bond": "C9-C10", "length_angstrom": 1.500}
{"bond": "C9=O11", "length_angstrom": 1.208}

{"angle": "C1-C2-O3", "value_degrees": 126.1}
{"angle": "C1-C2-O4", "value_degrees": 111.2}
{"angle": "O3-C2-O4", "value_degrees": 122.7}
{"angle": "C2-O4-C5", "value_degrees": 114.0}
{"angle": "O4-C5-C6", "value_degrees": 106.7}
{"angle": "O4-C5-C9", "value_degrees": 110.6}
{"angle": "C6-C5-C9", "value_degrees": 109.6}
{"angle": "C5-C6-C7", "value_degrees": 112.5}
{"angle": "C6-C7-F8", "value_degrees": 109.4}
{"angle": "C5-C9-C10", "value_degrees": 115.8}
{"angle": "C5-C9-O11", "value_degrees": 120.6}
{"angle": "C10-C9-O11", "value_degrees": 123.6}

## CC(=O)O[C@@H](CCF)N(C)C

{"bond": "C1-C2", "length_angstrom": 1.500}
{"bond": "C2=O3", "length_angstrom": 1.206}
{"bond": "C2-O4", "length_angstrom": 1.344}
{"bond": "O4-C5", "length_angstrom": 1.468}
{"bond": "C5-C6", "length_angstrom": 1.515}
{"bond": "C6-C7", "length_angstrom": 1.510}
{"bond": "C7-F8", "length_angstrom": 1.389}
{"bond": "C5-N9", "length_angstrom": 1.422}
{"bond": "N9-C10", "length_angstrom": 1.454}
{"bond": "N9-C11", "length_angstrom": 1.455}

{"angle": "C1-C2-O3", "value_degrees": 125.1}
{"angle": "C1-C2-O4", "value_degrees": 111.1}
{"angle": "O3-C2-O4", "value_degrees": 123.8}
{"angle": "C2-O4-C5", "value_degrees": 116.3}
{"angle": "O4-C5-C6", "value_degrees": 107.9}
{"angle": "O4-C5-N9", "value_degrees": 109.7}
{"angle": "C6-C5-N9", "value_degrees": 114.2}
{"angle": "C5-C6-C7", "value_degrees": 111.6}
{"angle": "C6-C7-F8", "value_degrees": 108.9}
{"angle": "C5-N9-C10", "value_degrees": 112.3}
{"angle": "C5-N9-C11", "value_degrees": 115.2}
{"angle": "C10-N9-C11", "value_degrees": 111.0}

## CC(=O)O[C@@H](CCF)c1ccc(C(F)(F)F)cc1

{"bond": "C1-C2", "length_angstrom": 1.498}
{"bond": "C2=O3", "length_angstrom": 1.202}
{"bond": "C2-O4", "length_angstrom": 1.353}
{"bond": "O4-C5", "length_angstrom": 1.443}
{"bond": "C5-C6", "length_angstrom": 1.519}
{"bond": "C6-C7", "length_angstrom": 1.509}
{"bond": "C7-F8", "length_angstrom": 1.391}
{"bond": "C5-C9", "length_angstrom": 1.506}
{"bond": "C9:C10", "length_angstrom": 1.395}
{"bond": "C10:C11", "length_angstrom": 1.387}
{"bond": "C11:C12", "length_angstrom": 1.392}
{"bond": "C12-C13", "length_angstrom": 1.499}
{"bond": "C13-F14", "length_angstrom": 1.337}
{"bond": "C13-F15", "length_angstrom": 1.338}
{"bond": "C13-F16", "length_angstrom": 1.341}
{"bond": "C12:C17", "length_angstrom": 1.389}
{"bond": "C17:C18", "length_angstrom": 1.389}
{"bond": "C18:C9", "length_angstrom": 1.391}

{"angle": "C1-C2-O3", "value_degrees": 125.9}
{"angle": "C1-C2-O4", "value_degrees": 110.8}
{"angle": "O3-C2-O4", "value_degrees": 123.4}
{"angle": "C2-O4-C5", "value_degrees": 115.2}
{"angle": "O4-C5-C6", "value_degrees": 106.0}
{"angle": "O4-C5-C9", "value_degrees": 110.4}
{"angle": "C6-C5-C9", "value_degrees": 112.3}
{"angle": "C5-C6-C7", "value_degrees": 112.8}
{"angle": "C6-C7-F8", "value_degrees": 109.4}
{"angle": "C5-C9-C10", "value_degrees": 120.3}
{"angle": "C5-C9-C18", "value_degrees": 120.3}
{"angle": "C10-C9-C18", "value_degrees": 119.4}
{"angle": "C9-C10-C11", "value_degrees": 120.5}
{"angle": "C10-C11-C12", "value_degrees": 119.6}

## CC(=O)O[C@@H](CCF)c1ccc(Cl)cc1

{"bond": "C1-C2", "length_angstrom": 1.499}
{"bond": "C2=O3", "length_angstrom": 1.202}
{"bond": "C2-O4", "length_angstrom": 1.352}
{"bond": "O4-C5", "length_angstrom": 1.444}
{"bond": "C5-C6", "length_angstrom": 1.519}
{"bond": "C6-C7", "length_angstrom": 1.509}
{"bond": "C7-F8", "length_angstrom": 1.391}
{"bond": "C5-C9", "length_angstrom": 1.505}
{"bond": "C9:C10", "length_angstrom": 1.391}
{"bond": "C10:C11", "length_angstrom": 1.390}
{"bond": "C11:C12", "length_angstrom": 1.387}
{"bond": "C12-Cl13", "length_angstrom": 1.732}
{"bond": "C12:C14", "length_angstrom": 1.389}
{"bond": "C14:C15", "length_angstrom": 1.389}
{"bond": "C15:C9", "length_angstrom": 1.394}

{"angle": "C1-C2-O3", "value_degrees": 125.7}
{"angle": "C1-C2-O4", "value_degrees": 110.9}
{"angle": "O3-C2-O4", "value_degrees": 123.5}
{"angle": "C2-O4-C5", "value_degrees": 115.2}
{"angle": "O4-C5-C6", "value_degrees": 106.0}
{"angle": "O4-C5-C9", "value_degrees": 110.6}
{"angle": "C6-C5-C9", "value_degrees": 112.3}
{"angle": "C5-C6-C7", "value_degrees": 112.8}
{"angle": "C6-C7-F8", "value_degrees": 109.4}
{"angle": "C5-C9-C10", "value_degrees": 120.3}
{"angle": "C5-C9-C15", "value_degrees": 120.5}
{"angle": "C10-C9-C15", "value_degrees": 119.1}
{"angle": "C9-C10-C11", "value_degrees": 120.8}
{"angle": "C10-C11-C12", "value_degrees": 119.0}

## CC(=O)O[C@@H](CCF)c1ccc(F)cc1

{"bond": "C1-C2", "length_angstrom": 1.499}
{"bond": "C2=O3", "length_angstrom": 1.202}
{"bond": "C2-O4", "length_angstrom": 1.352}
{"bond": "O4-C5", "length_angstrom": 1.445}
{"bond": "C5-C6", "length_angstrom": 1.519}
{"bond": "C6-C7", "length_angstrom": 1.508}
{"bond": "C7-F8", "length_angstrom": 1.391}
{"bond": "C5-C9", "length_angstrom": 1.504}
{"bond": "C9:C10", "length_angstrom": 1.391}
{"bond": "C10:C11", "length_angstrom": 1.391}
{"bond": "C11:C12", "length_angstrom": 1.382}
{"bond": "C12-F13", "length_angstrom": 1.343}
{"bond": "C12:C14", "length_angstrom": 1.384}
{"bond": "C14:C15", "length_angstrom": 1.389}
{"bond": "C15:C9", "length_angstrom": 1.395}

{"angle": "C1-C2-O3", "value_degrees": 125.7}
{"angle": "C1-C2-O4", "value_degrees": 110.7}
{"angle": "O3-C2-O4", "value_degrees": 123.5}
{"angle": "C2-O4-C5", "value_degrees": 115.4}
{"angle": "O4-C5-C6", "value_degrees": 105.8}
{"angle": "O4-C5-C9", "value_degrees": 110.5}
{"angle": "C6-C5-C9", "value_degrees": 112.6}
{"angle": "C5-C6-C7", "value_degrees": 112.9}
{"angle": "C6-C7-F8", "value_degrees": 109.4}
{"angle": "C5-C9-C10", "value_degrees": 120.3}
{"angle": "C5-C9-C15", "value_degrees": 120.5}
{"angle": "C10-C9-C15", "value_degrees": 119.2}
{"angle": "C9-C10-C11", "value_degrees": 120.9}
{"angle": "C10-C11-C12", "value_degrees": 118.4}